# Conformers (calculated, gas phase, atoms numbered as in the SMILES, hydrogens last, machine-learned potential, ±0.1 kcal/mol)

## NC(=O)[C@H]1CCC(=O)[C@H](O)C1

conformer: shape | relative energy (kcal/mol)
- 1: H12-N1-C2-O3 3°; N1-C2-C4-C5 177°; C7-C9-O10-H20 3°; hydrogen bond O10-H···O8 2.01 Å | 0.00
- 2: H12-N1-C2-O3 -177°; N1-C2-C4-C5 120°; C7-C9-O10-H20 4°; hydrogen bond O10-H···O8 2.02 Å | 0.41
- 3: H12-N1-C2-O3 -6°; N1-C2-C4-C5 74°; C7-C9-O10-H20 4°; hydrogen bond O10-H···O8 2.03 Å | 0.77
- 4: H12-N1-C2-O3 -5°; N1-C2-C4-C5 123°; C7-C9-O10-H20 70° | 3.74

## NC(=O)[C@H]1CCC(=O)[C@@H](O)C1

- 1: H12-N1-C2-O3 -175°; N1-C2-C4-C5 140°; C7-C9-O10-H20 -3°; hydrogen bond O10-H···O8 2.03 Å | 0.00
- 2: H12-N1-C2-O3 2°; N1-C2-C4-C5 -120°; C7-C9-O10-H20 -4°; hydrogen bond O10-H···O8 2.02 Å | 0.41
- 3: H12-N1-C2-O3 -5°; N1-C2-C4-C5 162°; C7-C9-O10-H20 -11°; hydrogen bond O10-H···O8 2.04 Å | 3.06

## NC(=O)[C@H]1CCC(=O)[C@H]([N+](=O)[O-])C1

- 1: H14-N1-C2-O3 -175°; N1-C2-C4-C5 97°; C7-C9-N10-O11 -89° | 0.00
- 2: H14-N1-C2-O3 -174°; N1-C2-C4-C5 119°; C7-C9-N10-O11 27° | 0.19

## NC(=O)[C@H]1CCC(=O)[C@@H]([N+](=O)[O-])C1

- 1: H14-N1-C2-O3 -176°; N1-C2-C4-C5 123°; C7-C9-N10-O11 -91° | 0.00
- 2: H14-N1-C2-O3 177°; N1-C2-C4-C5 152°; C7-C9-N10-O11 -98° | 2.77
- 3: H14-N1-C2-O3 1°; N1-C2-C4-C5 94°; C7-C9-N10-O11 43° | 3.81
- 4: H14-N1-C2-O3 166°; N1-C2-C4-C5 41°; C7-C9-N10-O11 38° | 3.95

## NC(=O)[C@H]1CCC(=O)[C@H](c2ccccc2)C1

- 1: H17-N1-C2-O3 8°; N1-C2-C4-C5 178°; C7-C9-C10-C11 125° | 0.00
- 2: H17-N1-C2-O3 -2°; N1-C2-C4-C5 137°; C7-C9-C10-C11 -50° | 2.56
- 3: H17-N1-C2-O3 -1°; N1-C2-C4-C5 90°; C7-C9-C10-C11 -46° | 2.87

## NC(=O)[C@H]1CCC(=O)[C@@H](c2ccccc2)C1

- 1: H17-N1-C2-O3 -1°; N1-C2-C4-C5 125°; C7-C9-C10-C11 -121° | 0.00
- 2: H17-N1-C2-O3 -179°; N1-C2-C4-C5 -69°; C7-C9-C10-C11 -124° | 1.34
- 3: H17-N1-C2-O3 -177°; N1-C2-C4-C5 159°; C7-C9-C10-C11 55° | 2.90